Calculated bonds broken and formed (gas phase, 298.15 K, bond dissociation enthalpies in kcal/mol, machine-learned potential, ±0.5 kcal/mol)

CN(C)C(O)C=CC1CO1 + hydrogen sulfide, S → CN(C)C(O)S + vinyloxirane, C=CC1CO1: ΔH 5.8 kcal/mol
  broken: C-C in CN(C)C(O)C=CC1CO1 97.4, S-H in hydrogen sulfide, S 90.9
  formed: C-S in CN(C)C(O)S 70.3, C-H in vinyloxirane, C=CC1CO1 112.2

CN(C)C=CC(O)F + water, O → CN(C)C=CC(O)O + hydrogen fluoride, F: ΔH 0.9 kcal/mol
  broken: C-F in CN(C)C=CC(O)F 101.7, O-H in water, O 118.6
  formed: C-O in CN(C)C=CC(O)O 83.1, F-H in hydrogen fluoride, F 136.3

COC(=O)C=CC(O)c1ccccc1 + ammonia, N → hydroxylamine, NO + COC(=O)C=CCc1ccccc1: ΔH 38.0 kcal/mol
  broken: O-C in COC(=O)C=CC(O)c1ccccc1 74.6, N-H in ammonia, N 107.2
  formed: O-N in hydroxylamine, NO 63.6, C-H in COC(=O)C=CCc1ccccc1 80.2